Calculated conformers (isolated molecules, atoms numbered as in the SMILES, hydrogens last, ±0.004 eV)

CC(=O)CCC(=O)/C=C(/O)Cl

{"conformer": "1", "shape": "C1-C2-C4-C5 148°; C2-C4-C5-C6 -66°; C4-C5-C6-O7 -2°; C5-C6-C8-C9 180°; C8-C9-O10-H20 -179°", "energy_above_the_lowest_ev": 0.000}
{"conformer": "2", "shape": "C1-C2-C4-C5 -149°; C2-C4-C5-C6 67°; C4-C5-C6-O7 1°; C5-C6-C8-C9 1°; C8-C9-O10-H20 -179°", "energy_above_the_lowest_ev": 0.041}
{"conformer": "3", "shape": "C1-C2-C4-C5 -180°; C2-C4-C5-C6 178°; C4-C5-C6-O7 -1°; C5-C6-C8-C9 179°; C8-C9-O10-H20 -180°", "energy_above_the_lowest_ev": 0.051}
{"conformer": "4", "shape": "C1-C2-C4-C5 -180°; C2-C4-C5-C6 -179°; C4-C5-C6-O7 0°; C5-C6-C8-C9 1°; C8-C9-O10-H20 179°", "energy_above_the_lowest_ev": 0.087}

CC(=O)CCC(=O)/C=C(/O)P(C)C

{"conformer": "1", "shape": "C1-C2-C4-C5 -147°; C2-C4-C5-C6 67°; C4-C5-C6-O7 2°; C5-C6-C8-C9 172°; C8-C9-O10-H22 3°", "energy_above_the_lowest_ev": 0.000}
{"conformer": "2", "shape": "C1-C2-C4-C5 -156°; C2-C4-C5-C6 63°; C4-C5-C6-O7 7°; C5-C6-C8-C9 164°; C8-C9-O10-H22 174°", "energy_above_the_lowest_ev": 0.063}

CC(=O)CCC(=O)/C=C(\O)P(C)C

{"conformer": "1", "shape": "C1-C2-C4-C5 155°; C2-C4-C5-C6 -66°; C4-C5-C6-O7 -7°; C5-C6-C8-C9 180°; C8-C9-O10-H22 1°; hydrogen bond O10-H···O7 1.67 Å", "energy_above_the_lowest_ev": 0.000}
{"conformer": "2", "shape": "C1-C2-C4-C5 151°; C2-C4-C5-C6 -67°; C4-C5-C6-O7 -1°; C5-C6-C8-C9 179°; C8-C9-O10-H22 0°; hydrogen bond O10-H···O7 1.68 Å", "energy_above_the_lowest_ev": 0.001}
{"conformer": "3", "shape": "C1-C2-C4-C5 -163°; C2-C4-C5-C6 67°; C4-C5-C6-O7 9°; C5-C6-C8-C9 -179°; C8-C9-O10-H22 -1°; hydrogen bond O10-H···O7 1.68 Å", "energy_above_the_lowest_ev": 0.001}
{"conformer": "4", "shape": "C1-C2-C4-C5 -171°; C2-C4-C5-C6 -173°; C4-C5-C6-O7 6°; C5-C6-C8-C9 -179°; C8-C9-O10-H22 0°; hydrogen bond O10-H···O7 1.68 Å", "energy_above_the_lowest_ev": 0.050}

CC(=O)CCC(=O)/C=C(/O)S(C)(=O)=O

{"conformer": "1", "shape": "C1-C2-C4-C5 161°; C2-C4-C5-C6 -67°; C4-C5-C6-O7 -5°; C5-C6-C8-C9 159°; C8-C9-O10-H23 175°; hydrogen bond O10-H···O14 1.87 Å", "energy_above_the_lowest_ev": 0.000}
{"conformer": "2", "shape": "C1-C2-C4-C5 178°; C2-C4-C5-C6 -66°; C4-C5-C6-O7 -31°; C5-C6-C8-C9 140°; C8-C9-O10-H23 168°; hydrogen bond O10-H···O13 1.92 Å", "energy_above_the_lowest_ev": 0.013}
{"conformer": "3", "shape": "C1-C2-C4-C5 -163°; C2-C4-C5-C6 75°; C4-C5-C6-O7 86°; C5-C6-C8-C9 133°; C8-C9-O10-H23 164°; hydrogen bond O10-H···O14 1.95 Å", "energy_above_the_lowest_ev": 0.033}

CC(=O)CCC(=O)/C=C(\O)S(C)(=O)=O

{"conformer": "1", "shape": "C1-C2-C4-C5 168°; C2-C4-C5-C6 -66°; C4-C5-C6-O7 -14°; C5-C6-C8-C9 179°; C8-C9-O10-H23 -1°; hydrogen bond O10-H···O7 1.68 Å", "energy_above_the_lowest_ev": 0.000}
{"conformer": "2", "shape": "C1-C2-C4-C5 -173°; C2-C4-C5-C6 64°; C4-C5-C6-O7 24°; C5-C6-C8-C9 -178°; C8-C9-O10-H23 0°; hydrogen bond O10-H···O7 1.68 Å", "energy_above_the_lowest_ev": 0.002}
{"conformer": "3", "shape": "C1-C2-C4-C5 173°; C2-C4-C5-C6 177°; C4-C5-C6-O7 -6°; C5-C6-C8-C9 -178°; C8-C9-O10-H23 1°; hydrogen bond O10-H···O7 1.68 Å", "energy_above_the_lowest_ev": 0.063}
{"conformer": "4", "shape": "C1-C2-C4-C5 -165°; C2-C4-C5-C6 82°; C4-C5-C6-O7 99°; C5-C6-C8-C9 175°; C8-C9-O10-H23 0°; hydrogen bond O10-H···O7 1.65 Å", "energy_above_the_lowest_ev": 0.110}
{"conformer": "5", "shape": "C1-C2-C4-C5 179°; C2-C4-C5-C6 178°; C4-C5-C6-O7 -1°; C5-C6-C8-C9 180°; C8-C9-O10-H23 0°; hydrogen bond O10-H···O7 1.63 Å", "energy_above_the_lowest_ev": 0.139}

CC(=O)CCC(=O)/C=C(\O)c1ccc(C#N)cc1

{"conformer": "1", "shape": "C1-C2-C4-C5 -166°; C2-C4-C5-C6 66°; C4-C5-C6-O7 16°; C5-C6-C8-C9 -179°; C8-C9-O10-H27 -1°; hydrogen bond O10-H···O7 1.63 Å", "energy_above_the_lowest_ev": 0.000}
{"conformer": "2", "shape": "C1-C2-C4-C5 -172°; C2-C4-C5-C6 66°; C4-C5-C6-O7 23°; C5-C6-C8-C9 -178°; C8-C9-O10-H27 -1°; hydrogen bond O10-H···O7 1.63 Å", "energy_above_the_lowest_ev": 0.004}
{"conformer": "3", "shape": "C1-C2-C4-C5 -168°; C2-C4-C5-C6 72°; C4-C5-C6-O7 71°; C5-C6-C8-C9 178°; C8-C9-O10-H27 -1°; hydrogen bond O10-H···O7 1.63 Å", "energy_above_the_lowest_ev": 0.038}
{"conformer": "4", "shape": "C1-C2-C4-C5 177°; C2-C4-C5-C6 179°; C4-C5-C6-O7 -2°; C5-C6-C8-C9 180°; C8-C9-O10-H27 0°; hydrogen bond O10-H···O7 1.64 Å", "energy_above_the_lowest_ev": 0.047}